# Geometry and vibrations of CS[C@H]1CC[C@H](C(F)(F)F)CN1, C7H12F3NS (calculated, isolated molecules, Å, at the energy minimum)

Harmonic vibrations (cm^-1): 55, 64, 90, 124, 135, 174, 200, 235, 254, 304, 328, 403, 432, 462, 472, 497, 567, 575, 704, 740, 762, 816, 848, 894, 902, 931, 976, 983, 1014, 1016, 1080, 1109, 1132, 1146, 1159, 1186, 1222, 1244, 1272, 1296, 1327, 1337, 1350, 1359, 1368, 1380, 1389, 1431, 1471, 1478, 1492, 1495, 1496, 1509, 3014, 3030, 3039, 3044, 3052, 3053, 3094, 3103, 3114, 3141, 3160, 3494
Zero-point energy: 5.271 eV
Entropy at 298.15 K (vibrations below 60 cm^-1 counted as 60): 460.3 J/(mol K)
Rotational constants (GHz): 2.143, 0.360, 0.335

24
CS[C@H]1CC[C@H](C(F)(F)F)CN1
C 3.094 1.830 -1.187
S 1.587 1.411 -2.080
C 0.569 0.856 -0.699
C -0.851 0.617 -1.204
C -1.732 0.086 -0.077
C -1.098 -1.152 0.551
C -1.926 -1.672 1.698
F -1.398 -2.788 2.221
F -2.024 -0.782 2.696
F -3.175 -1.973 1.318
C 0.334 -0.845 1.003
N 1.164 -0.316 -0.071
H 2.915 2.656 -0.503
H 3.826 2.134 -1.930
H 3.459 0.966 -0.642
H 0.551 1.650 0.055
H -0.815 -0.107 -2.023
H -1.264 1.543 -1.604
H -2.728 -0.146 -0.451
H -1.844 0.855 0.691
H -1.071 -1.961 -0.184
H 0.811 -1.738 1.404
H 0.303 -0.102 1.803
H 1.315 -1.022 -0.784